## Hydrogenation of the C=O bond with [H][H] by substituent, computed (gas phase, 298.15 K, from a machine-learned potential, ±0.02 eV)

substituent: molecule, product, reaction enthalpy (eV)
fluoro: C=CC(=O)CF, C=CC(O)CF, -0.721
methoxy: C=CC(=O)COC, C=CC(O)COC, -0.706
phenoxy: C=CC(=O)COc1ccccc1, C=CC(O)COc1ccccc1, -0.702
dimethylamino: C=CC(=O)CN(C)C, C=CC(O)CN(C)C, -0.682
2-furyl: C=CC(=O)Cc1ccco1, C=CC(O)Cc1ccco1, -0.639
oxiranyl: C=CC(=O)CC1CO1, C=CC(O)CC1CO1, -0.630
4-aminophenyl: C=CC(=O)Cc1ccc(N)cc1, C=CC(O)Cc1ccc(N)cc1, -0.623
4-methylphenyl: C=CC(=O)Cc1ccc(C)cc1, C=CC(O)Cc1ccc(C)cc1, -0.622
4-chlorophenyl: C=CC(=O)Cc1ccc(Cl)cc1, C=CC(O)Cc1ccc(Cl)cc1, -0.619
isopropenyl: C=CC(=O)CC(=C)C, C=CC(O)CC(=C)C, -0.616
cyanomethyl: C=CC(=O)CCC#N, C=CC(O)CCC#N, -0.608
4-methoxyphenyl: C=CC(=O)Cc1ccc(OC)cc1, C=CC(O)Cc1ccc(OC)cc1, -0.607
fluoromethyl: C=CC(=O)CCF, C=CC(O)CCF, -0.603
aminomethyl: C=CC(=O)CCN, C=CC(O)CCN, -0.589
methylthio: C=CC(=O)CSC, C=CC(O)CSC, -0.582
hydroxy: C=CC(=O)CO, C=CC(O)CO, -0.560
ethyl: C=CC(=O)CCC, C=CC(O)CCC, -0.552
H: C=CC(C)=O, C=CC(C)O, -0.551
methyl: C=CC(=O)CC, C=CC(O)CC, -0.550
tert-butyl: C=CC(=O)CC(C)(C)C, C=CC(O)CC(C)(C)C, -0.523
isopropyl: C=CC(=O)CC(C)C, C=CC(O)CC(C)C, -0.518
silyl: C=CC(=O)C[SiH3], C=CC(O)C[SiH3], -0.512
dihydroxyboryl: C=CC(=O)CB(O)O, C=CC(O)CB(O)O, -0.481